Electron affinities of radicals, calculated (isolated molecules, 298.15 K, ±0.6 kcal/mol)

| radical | anion | electron affinity (kcal/mol) |
| --- | --- | --- |
| Cc1cc2ccc([O])cc2o1 | Cc1cc2ccc([O-])cc2o1 | 49.0 |
| [CH2]S(=O)(=O)c1ccc2cc(C)oc2c1 | [CH2-]S(=O)(=O)c1ccc2cc(C)oc2c1 | 53.6 |
| Cc1ccc2cc(C[O])oc2c1 | Cc1ccc2cc(C[O-])oc2c1 | 54.0 |
| Cc1ccc2cc(C([O])=O)oc2c1 | Cc1ccc2cc(C(=O)[O-])oc2c1 | 88.3 |